One bond to hydrogen stretched or pressed: calculated positions (Å) and forces (kcal/mol/Å, ±0.2); atoms in the order of the SMILES, hydrogens last

molecule,bond,relaxed length (Å),length (Å),"force on H, away from its neighbour (kcal/mol/Å)",energy above the relaxed shape (kcal/mol)
C=C(C)COC(=O)OC,C1–H11,1.082,1.407,-109.9,24.1

**C=C(C)COC(=O)OC**

{"atoms": ["C", "C", "C", "C", "O", "C", "O", "O", "C", "H", "H", "H", "H", "H", "H", "H", "H", "H", "H"],
 "positions": [[2.32, -0.894, 1.857], [1.813, -0.184, 0.849], [2.6, 0.197, -0.367], [0.401, 0.304, 0.909], [-0.286, -0.212, -0.249], [-1.551, 0.19, -0.35], [-2.122, 0.926, 0.41], [-2.078, -0.367, -1.439], [-3.448, -0.018, -1.657], [3.35, -1.222, 1.849], [1.536, -1.236, 2.974], [2.131, -0.202, -1.266], [2.635, 1.283, -0.476], [3.618, -0.179, -0.306], [0.353, 1.393, 0.877], [-0.107, -0.039, 1.808], [-4.058, -0.334, -0.815], [-3.549, 1.057, -1.789], [-3.738, -0.543, -2.559]],
 "forces": [[-53.9, -21.8, 73.5], [-7.9, -2.1, 8.0], [1.7, -0.1, -0.4], [-1.4, 0.9, -0.4], [0.6, -0.3, -0.4], [0.1, -0.9, -0.9], [-0.6, 1.1, 1.2], [-0.1, 0.0, -0.4], [0.1, 0.4, 0.2], [-1.6, -2.5, 6.1], [61.4, 26.7, -87.2], [0.0, -0.3, 0.8], [-0.1, -0.7, 0.6], [0.4, 0.0, -0.4], [0.3, 0.1, -0.1], [0.9, -0.1, -0.2], [0.0, 0.0, -0.1], [0.1, -0.3, 0.1], [0.1, 0.0, 0.0]]}